Geometry and vibrations of CC(C)(C)CC(=O)c1cccc([N+](=O)[O-])c1, C12H15NO3 (calculated, isolated molecules, Å, at the energy minimum)

Frequencies (harmonic, cm-1): 26, 38, 50, 80, 124, 142, 179, 187, 227, 235, 259, 284, 302, 335, 338, 367, 400, 404, 426, 440, 445, 485, 550, 589, 660, 690, 718, 748, 774, 824, 832, 900, 900, 941, 949, 953, 957, 965, 972, 1017, 1020, 1030, 1062, 1066, 1106, 1129, 1178, 1191, 1215, 1266, 1295, 1312, 1325, 1347, 1384, 1393, 1402, 1402, 1429, 1450, 1463, 1486, 1494, 1499, 1511, 1515, 1517, 1531, 1591, 1630, 1664, 1750, 3008, 3022, 3028, 3032, 3048, 3094, 3097, 3099, 3106, 3139, 3141, 3202, 3216, 3236, 3239
Zero-point energy: 664 kJ/mol
Entropy at 298.15 K (vibrations below 60 cm^-1 counted as 60): 521.1 J/(mol K)
Rotational constants (GHz): 0.992, 0.265, 0.220

31
CC(C)(C)CC(=O)c1cccc([N+](=O)[O-])c1
H 1.13 -0.64 -0.58
C 0.04 -0.73 -0.67
H 0.60 2.94 4.36
H -1.44 2.94 0.57
C -0.30 -1.37 -2.02
C 0.40 -2.72 -2.06
H -0.27 -1.40 0.14
N 1.84 0.62 4.02
C -0.50 3.09 2.50
C -0.77 2.48 1.29
C -1.80 -1.59 -2.16
H -2.34 -0.64 -2.17
H -2.18 -2.20 -1.34
C -0.20 1.25 0.97
H 0.05 -1.02 -4.12
C -0.54 0.64 -0.37
C 0.93 1.27 3.07
O 2.06 1.19 5.08
H 1.48 -2.61 -1.96
H 0.20 -3.23 -3.00
H 1.13 -0.32 1.67
H -2.01 -2.11 -3.10
C 0.66 0.63 1.87
C 0.36 2.49 3.41
O 2.33 -0.45 3.70
O -1.25 1.25 -1.13
H -0.95 4.04 2.75
H 1.30 -0.35 -3.08
H -0.27 0.45 -3.21
C 0.23 -0.51 -3.18
H 0.05 -3.37 -1.25